## Isomers, computed (gas phase, 298.15 K)

### C15H22ClN3O (±0.9 kcal/mol)

isomer: ΔH relative to the lowest isomer listed (kcal/mol)
C[C@@H]1O[C@@]2(C)CNC[C@H]2C[C@H]1CCc1cncnc1Cl: 0.0
CN(CCl)c1cccc(C(=O)C[C@@H]2CCNCCN2)c1: 12.2
CC[C@@H]1CC[C@@]2(/C(Cl)=N/c3ncno3)CC[C@H]2C[C@@H]1C: 36.3
C#C[C@@]12CCN(C#N)[C@]1(N(C)C(C)(C)C)OC[C@]2(C)Cl: 60.4

### C6H10N4O2S (±0.2 kcal/mol)

CSc1nc(/C(=N\O)N(C)C)no1: 0.0
CSc1nc(/C(=N/O)N(C)C)no1: 1.1

### C4H6BrNO2 (±0.18 kcal/mol)

NCOC(=O)/C=C/Br: 0.0
NCOC(=O)/C=C\Br: 3.0

### C5H6N2O2 (±0.19 kcal/mol)

N#CC[C@@H]1C(=O)N[C@@H]1O: 0.0
N#CC[C@@H]1C(=O)N[C@H]1O: 0.7

### C10H14N2O (±0.2 kcal/mol)

Nc1ccc([C@@H]2N[C@H]2CCO)cc1: 0.0
Nc1ccc([C@@H]2N[C@@H]2CCO)cc1: 0.3

### C10H10O2 (±0.2 kcal/mol)

O=C[C@@H]1C[C@H]1Oc1ccccc1: 0.0
O=C[C@@H]1C[C@@H]1Oc1ccccc1: 1.5

### C15H18N4O2S (±0.9 kcal/mol)

O=S(=O)(N[C@@H]1C[C@H]2NCCC[C@H]21)c1ccc2cncnc2c1: 0.0
O=S(=O)(N[C@@H]1C[C@H]2CCC[C@H]2C1)c1cnc2cnncc2c1: 5.5
C=Cc1cccc(NCc2nncc(C)c2CS(N)(=O)=O)c1: 9.5
Oc1nc(/N=C/[C@@H]2[C@H]3CCC[C@@H](COc4ccc[nH]4)[C@@H]23)ns1: 14.6
C#C[C@@H](C[C@@H](O)C=C)C(=O)[C@H]1CCC[C@@H]1/C=N\c1nnns1: 73.2

### C5H10N2O (±0.4 kcal/mol)

O=CN1CCCNC1: 0.0
C1N[C@@H]2CCO[C@@H]2N1: 15.2
CC(=O)[C@@H]1C[C@@H]1NN: 40.8
O/N=C/[C@@H]1CCCN1: 42.9
C[C@@H]1C[C@H](/C=N/O)N1: 57.3